# Conformers, calculated (isolated molecules, atoms numbered as in the SMILES, hydrogens last, from a machine-learned potential, ±0.4 kJ/mol)

## CC[C@H]1CS[C@H](OC(F)(F)F)SC1

| conformer | shape | ΔE (kJ/mol) |
| --- | --- | --- |
| 1 | C1-C2-C3-C4 179°; S5-C6-O7-C8 98°; C6-O7-C8-F9 65° | 0.0 |
| 2 | C1-C2-C3-C4 57°; S5-C6-O7-C8 122°; C6-O7-C8-F9 58° | 3.6 |
| 3 | C1-C2-C3-C4 174°; S5-C6-O7-C8 118°; C6-O7-C8-F9 -60°; C2 on C3 equatorial; O7 on C6 equatorial | 5.0 |
| 4 | C1-C2-C3-C4 -56°; S5-C6-O7-C8 98°; C6-O7-C8-F9 64° | 5.1 |
| 5 | C1-C2-C3-C4 -72°; S5-C6-O7-C8 120°; C6-O7-C8-F9 -62° | 6.8 |

## NN[C@@H](Oc1cc(F)nc2c[nH]nc12)c1oc(Br)nc1C(F)F

| conformer | shape | ΔE (kJ/mol) |
| --- | --- | --- |
| 1 | H24-N1-N2-C3 156°; N1-N2-C3-O4 66°; N2-C3-O4-C5 -160°; C3-O4-C5-C6 174°; N2-C3-C15-O16 88° | 0.0 |
| 2 | H24-N1-N2-C3 80°; N1-N2-C3-O4 -52°; N2-C3-O4-C5 -98°; C3-O4-C5-C6 -151°; N2-C3-C15-O16 -170°; hydrogen bond N2-H···N13 2.19 Å | 2.6 |
| 3 | H24-N1-N2-C3 -34°; N1-N2-C3-O4 60°; N2-C3-O4-C5 -163°; C3-O4-C5-C6 -178°; N2-C3-C15-O16 80° | 3.7 |
| 4 | H24-N1-N2-C3 157°; N1-N2-C3-O4 59°; N2-C3-O4-C5 89°; C3-O4-C5-C6 125°; N2-C3-C15-O16 -27°; hydrogen bond N2-H···N13 2.09 Å | 5.4 |
| 5 | H24-N1-N2-C3 -155°; N1-N2-C3-O4 -60°; N2-C3-O4-C5 -164°; C3-O4-C5-C6 -174°; N2-C3-C15-O16 -131° | 8.8 |

## C=C(C)C=C=C[Si](C)(C)C

| conformer | shape | ΔE (kJ/mol) |
| --- | --- | --- |
| 1 | C1-C2-C4-C5 -178°; C5-C6-Si7-C8 5° | 0.0 |
| 2 | C1-C2-C4-C5 2°; C5-C6-Si7-C8 120° | 11.1 |
| 3 | C1-C2-C4-C5 -11°; C5-C6-Si7-C8 121° | 11.1 |

## CO[C@@](O)(CC(N)=O)C(F)F

| conformer | shape | ΔE (kJ/mol) |
| --- | --- | --- |
| 1 | C1-O2-C3-O4 55°; O2-C3-O4-H15 80°; O2-C3-C5-C6 -63°; C3-C5-C6-N7 131°; C5-C6-N7-H18 -176°; hydrogen bond O4-H···O8 1.84 Å | 0.0 |
| 2 | C1-O2-C3-O4 49°; O2-C3-O4-H15 79°; O2-C3-C5-C6 -64°; C3-C5-C6-N7 130°; C5-C6-N7-H18 -175°; hydrogen bond O4-H···O8 1.85 Å | 5.6 |
| 3 | C1-O2-C3-O4 -59°; O2-C3-O4-H15 100°; O2-C3-C5-C6 -81°; C3-C5-C6-N7 143°; C5-C6-N7-H18 174°; hydrogen bond O4-H···O8 1.80 Å | 7.2 |
| 4 | C1-O2-C3-O4 -62°; O2-C3-O4-H15 -64°; O2-C3-C5-C6 174°; C3-C5-C6-N7 57°; C5-C6-N7-H18 -172°; hydrogen bond N7-H···O4 2.11 Å | 17.3 |